Calculated positions (Å), relaxed positions (Å), forces (eV/Å, ±0.009) and work on the way back, half of force times distance (eV), a distorted molecule. Atoms in the order of the SMILES, hydrogens last

NC/C=C/c1cccc(C(F)(F)F)c1

24
positions, relaxed positions, forces, work
N 4.150 -1.764 0.349 4.165 -1.752 0.325 1.532 -0.731 -1.039 0.020
C 3.143 -1.820 -0.686 3.089 -1.841 -0.662 -0.772 -2.491 -1.504 0.029
C 1.847 -1.468 -0.095 1.799 -1.429 -0.031 -2.195 2.464 0.373 0.113
C 1.044 -0.421 -0.509 1.032 -0.437 -0.498 0.920 -1.723 0.288 0.010
C -0.230 0.008 0.057 -0.240 0.020 0.075 -1.081 0.225 1.048 0.016
C -0.704 -0.411 1.314 -0.715 -0.413 1.319 1.119 -0.220 -1.575 -0.010
C -1.915 -0.026 1.779 -1.925 0.045 1.817 -2.864 2.331 0.425 0.105
C -2.712 0.937 1.090 -2.692 0.950 1.089 3.913 -1.283 -2.403 0.032
C -2.188 1.415 -0.218 -2.224 1.390 -0.142 -5.019 0.177 5.098 0.282
C -3.016 2.330 -1.014 -3.059 2.331 -0.958 -1.184 1.012 0.478 0.039
F -3.897 1.677 -1.749 -3.918 1.669 -1.749 -0.440 -0.696 -0.731 0.007
F -3.765 3.123 -0.214 -3.791 3.145 -0.191 0.262 0.067 0.156 -0.001
F -2.355 3.139 -1.826 -2.314 3.100 -1.759 0.622 0.072 -0.237 0.003
C -1.079 0.932 -0.635 -1.012 0.933 -0.646 5.702 -2.600 -1.534 0.198
H 4.276 -0.794 0.560 4.322 -0.785 0.578 0.330 0.524 0.353 0.013
H 5.048 -2.101 -0.077 5.030 -2.103 -0.061 -1.042 0.518 0.796 0.015
H 3.030 -2.943 -1.015 3.020 -2.885 -0.972 0.448 1.898 0.454 0.063
H 3.307 -1.241 -1.627 3.257 -1.242 -1.563 0.122 -0.222 0.673 0.019
H 1.563 -1.938 0.841 1.520 -1.977 0.861 0.194 -0.371 -0.148 0.002
H 1.333 0.081 -1.406 1.351 0.081 -1.396 0.210 0.390 -0.551 -0.001
H -0.165 -1.085 1.922 -0.128 -1.104 1.907 0.809 -0.623 0.393 0.018
H -2.263 -0.337 2.771 -2.273 -0.298 2.781 0.169 -0.049 -0.517 -0.004
H -3.610 1.249 1.459 -3.631 1.314 1.478 -2.153 0.860 0.866 0.059
H -0.709 1.229 -1.574 -0.662 1.290 -1.604 0.397 0.473 -1.159 0.041

Sum of the work: 1.067 eV. Energy above the relaxed shape: 1.063 eV